## Conformers, calculated (gas phase, atoms numbered as in the SMILES, hydrogens last, ±0.004 eV)

### COCSSCc1cccs1

conformer	shape	energy above the lowest (eV)
1	C1-O2-C3-S4 -71°; O2-C3-S4-S5 99°; C3-S4-S5-C6 89°; S4-S5-C6-C7 -62°; S5-C6-C7-C8 100°	0.000
2	C1-O2-C3-S4 -68°; O2-C3-S4-S5 -65°; C3-S4-S5-C6 -90°; S4-S5-C6-C7 60°; S5-C6-C7-C8 -103°	0.019
3	C1-O2-C3-S4 -72°; O2-C3-S4-S5 -76°; C3-S4-S5-C6 81°; S4-S5-C6-C7 53°; S5-C6-C7-C8 -128°	0.019
4	C1-O2-C3-S4 70°; O2-C3-S4-S5 71°; C3-S4-S5-C6 -83°; S4-S5-C6-C7 -177°; S5-C6-C7-C8 -87°	0.051
5	C1-O2-C3-S4 -80°; O2-C3-S4-S5 175°; C3-S4-S5-C6 -92°; S4-S5-C6-C7 61°; S5-C6-C7-C8 -103°	0.065

### COCSSCc1ccncc1

conformer	shape	energy above the lowest (eV)
1	C1-O2-C3-S4 -74°; O2-C3-S4-S5 -79°; C3-S4-S5-C6 80°; S4-S5-C6-C7 55°; S5-C6-C7-C8 -121°	0.000
2	C1-O2-C3-S4 70°; O2-C3-S4-S5 -99°; C3-S4-S5-C6 -91°; S4-S5-C6-C7 64°; S5-C6-C7-C8 76°	0.001
3	C1-O2-C3-S4 -69°; O2-C3-S4-S5 -68°; C3-S4-S5-C6 -93°; S4-S5-C6-C7 62°; S5-C6-C7-C8 -104°	0.007
4	C1-O2-C3-S4 74°; O2-C3-S4-S5 80°; C3-S4-S5-C6 -101°; S4-S5-C6-C7 64°; S5-C6-C7-C8 -119°	0.013
5	C1-O2-C3-S4 -71°; O2-C3-S4-S5 -69°; C3-S4-S5-C6 84°; S4-S5-C6-C7 -180°; S5-C6-C7-C8 -87°	0.027

### COc1ccc(CSSCCC#N)cc1

conformer	shape	energy above the lowest (eV)
1	C1-O2-C3-C4 6°; C5-C6-C7-S8 -66°; C6-C7-S8-S9 -58°; C7-S8-S9-C10 81°; S8-S9-C10-C11 52°	0.000
2	C1-O2-C3-C4 5°; C5-C6-C7-S8 -55°; C6-C7-S8-S9 -58°; C7-S8-S9-C10 91°; S8-S9-C10-C11 -115°	0.059
3	C1-O2-C3-C4 -174°; C5-C6-C7-S8 75°; C6-C7-S8-S9 61°; C7-S8-S9-C10 -86°; S8-S9-C10-C11 157°	0.087
4	C1-O2-C3-C4 177°; C5-C6-C7-S8 -101°; C6-C7-S8-S9 65°; C7-S8-S9-C10 -108°; S8-S9-C10-C11 73°	0.098
5	C1-O2-C3-C4 -179°; C5-C6-C7-S8 -108°; C6-C7-S8-S9 70°; C7-S8-S9-C10 -103°; S8-S9-C10-C11 85°	0.108